# Spring of single atoms of S, S25, computed

Start (Å):
S 2.92 -0.03 -0.00
S 2.24 1.68 0.32
S 0.82 2.58 0.63
S -1.08 2.52 1.16
S -2.31 1.57 1.54
S -2.55 -0.23 1.78
S -2.08 -1.84 2.23
S -0.41 -2.67 2.49
S 1.10 -2.50 3.02
S 2.39 -1.24 3.38
S 2.77 0.47 3.76
S 1.88 1.91 3.99
S 0.35 2.59 4.47
S -1.40 2.32 4.86
S -2.65 1.07 5.11
S -2.68 -0.70 5.56
S -1.66 -2.10 5.90
S -0.07 -2.72 6.31
S 1.66 -2.30 6.62
S 2.51 -0.82 7.02
S 2.64 1.04 7.32
S 1.51 2.43 7.73
S -0.14 2.74 8.08
S -1.79 2.08 8.52
S -2.72 0.53 8.84

Relaxed: S12, 2 S5 and S3
Energy released: 4164 kJ/mol, ±2%

Heated to 2200 K, 1.5 ps at each temperature: S5, 2 S4, 2 S3 and 3 S2